**Enthalpies of homolysis of c1c[nH]c(C2CO2)c1 (computed, isolated molecules, 298.15 K, ±0.5 kcal/mol)**

| bond | radicals formed | enthalpy of homolysis (kcal/mol) |
| --- | --- | --- |
| N-H | C1=C[N]C(C2CO2)=C1 + [H] | 92.7 |
| C-H | c1c[nH]c([C]2CO2)c1 + [H] | 97.7 |
| C-H | [CH]1OC1c1ccc[nH]1 + [H] | 103.5 |
| C-C | [c]1ccc[nH]1 + [CH]1CO1 | 117.8 |
| C-H | [c]1c[nH]c(C2CO2)c1 + [H] | 119.4 |
| C-H | [c]1cc[nH]c1C1CO1 + [H] | 119.5 |
| C-H | [c]1ccc(C2CO2)[nH]1 + [H] | 119.9 |